# Geometry and vibrations (computed, isolated molecules, Å, at the energy minimum)

## OC[C@@H](Br)[C@@H]1CO1, C4H7BrO2

14
OC[C@@H](Br)[C@@H]1CO1
O 0.9923 1.0111 -1.3433
H -0.4859 0.4919 2.4317
H -0.8716 -0.0123 -1.3490
C -0.6306 0.6871 1.3669
C 0.1215 -0.0407 -0.9186
C 0.1870 -0.2994 0.5541
Br -0.4731 -2.1132 0.8904
C 1.2690 -0.3305 -1.7675
H -2.3509 -0.1789 1.2353
H 2.1507 -0.7763 -1.3239
H 1.1185 -0.5129 -2.8227
H -0.2538 1.6852 1.1416
H 1.2223 -0.2987 0.8869
O -1.9953 0.6875 1.0181

Frequencies (harmonic, cm-1): 76, 125, 157, 205, 273, 330, 371, 391, 600, 715, 826, 859, 932, 977, 985, 1098, 1127, 1143, 1160, 1175, 1204, 1252, 1286, 1293, 1393, 1422, 1464, 1504, 1536, 3037, 3100, 3115, 3116, 3169, 3214, 3805
Zero-point energy: 289.7 kJ/mol
Entropy at 298.15 K (vibrations below 60 cm^-1 counted as 60): 372.0 J/(mol K)
Rotational constants (GHz): 2.307, 1.299, 0.910

## C=CO[C@@H](C=C)/C=C/c1ccncc1, C12H13NO

27
C=CO[C@@H](C=C)/C=C/c1ccncc1
C -3.9000 1.0987 -1.6255
H -2.7796 0.8665 0.1773
H 4.5826 -2.1719 1.6661
C -1.5880 0.4486 -1.5806
H -0.7821 0.1768 -3.5588
H 2.9708 -1.7325 2.4602
H -1.0652 -0.1476 1.0492
H 0.9983 -1.4878 1.5404
C -0.2053 -0.1656 0.3906
H -4.8096 1.3777 -1.1094
N -3.9709 1.0731 -2.9612
H 3.9587 -1.1109 -0.3996
C -2.8513 0.7431 -3.6072
C -0.3285 0.1079 -0.9104
H -2.9129 0.7288 -4.6878
C 1.3621 0.5290 2.1443
C 3.6092 -1.7142 1.5930
H 1.6727 1.4995 1.7754
O 2.1153 -0.5205 0.1037
H 0.8811 -0.6595 3.8157
H 1.3488 1.0915 4.1731
H 0.5520 0.0568 -1.5374
C -1.6545 0.4330 -2.9733
C 1.1890 0.3102 3.4449
C 3.2781 -1.1354 0.4391
C 1.0854 -0.4973 1.0793
C -2.7562 0.8020 -0.9012

Frequencies (harmonic, cm-1): 19, 45, 66, 93, 96, 120, 171, 196, 226, 262, 290, 367, 384, 410, 450, 517, 552, 601, 644, 678, 709, 729, 750, 804, 837, 862, 866, 880, 910, 946, 978, 989, 997, 999, 1003, 1006, 1011, 1021, 1090, 1103, 1111, 1165, 1221, 1238, 1244, 1266, 1299, 1308, 1319, 1333, 1356, 1368, 1371, 1445, 1448, 1457, 1532, 1601, 1645, 1679, 1690, 1711, 3008, 3141, 3168, 3169, 3171, 3173, 3184, 3187, 3193, 3200, 3207, 3237, 3280
Zero-point energy: 579.0 kJ/mol
Entropy at 298.15 K (vibrations below 60 cm^-1 counted as 60): 486.7 J/(mol K)
Rotational constants (GHz): 1.772, 0.282, 0.249

## C=CO[C@@H](C=C)/C=C\c1ccncc1, C12H13NO

27
C=CO[C@@H](C=C)/C=C\c1ccncc1
H 1.8952 3.1508 0.7698
C 2.1791 0.2869 -1.6923
H -1.1618 0.2458 -1.7179
C 1.9587 2.3238 0.0744
H 1.4449 -2.1179 -0.6618
H -0.6363 -2.5618 0.3692
H -2.6312 0.1106 -2.8319
C -1.3049 -0.5351 0.7946
C 2.7163 1.5456 -1.9209
N 2.6143 2.5649 -1.0626
H -1.0901 0.4645 0.4033
C 0.8756 -1.2775 -0.2817
C -0.3094 -1.5320 0.2846
C -0.4305 -0.9005 3.1239
C 1.3800 1.1012 0.3961
C -2.9410 -0.6264 -0.9234
C -2.1870 -0.0556 -1.8635
H -0.5379 -0.7851 4.1921
H -3.9594 -0.9297 -1.1191
C 1.4715 0.0461 -0.5126
C -1.3744 -0.4635 2.2937
H 2.2971 -0.4952 -2.4299
H 0.4679 -1.3796 2.7583
H 3.2561 1.7483 -2.8369
H -2.2709 0.0089 2.6761
H 0.8955 0.9707 1.3538
O -2.6176 -0.9082 0.3650

Frequencies (harmonic, cm-1): 31, 54, 80, 95, 110, 140, 183, 199, 250, 289, 342, 373, 390, 430, 490, 514, 572, 620, 660, 672, 692, 710, 749, 774, 814, 840, 861, 896, 954, 956, 980, 986, 990, 1002, 1005, 1009, 1019, 1029, 1052, 1093, 1110, 1150, 1218, 1229, 1238, 1244, 1283, 1314, 1338, 1348, 1362, 1373, 1434, 1446, 1448, 1454, 1531, 1596, 1644, 1677, 1690, 1699, 3026, 3149, 3153, 3172, 3173, 3174, 3174, 3177, 3193, 3197, 3206, 3243, 3270
Zero-point energy: 580.4 kJ/mol
Entropy at 298.15 K (vibrations below 60 cm^-1 counted as 60): 476.6 J/(mol K)
Rotational constants (GHz): 1.065, 0.464, 0.390

## Cc1ccc2c(CN)cccc2c1, C12H13N

26
Cc1ccc2c(CN)cccc2c1
C -0.8020 1.8445 -0.5353
C 0.3372 -0.2595 -0.0057
C 1.4438 -2.4925 0.5455
C -1.7683 3.3217 1.2523
N 0.3538 -3.3238 1.0652
H 0.4379 -0.6676 2.1234
C -0.1155 0.6814 -0.9663
H -0.3431 -2.7384 1.5088
H 2.1636 -3.1544 0.0649
H -2.6690 3.0547 1.8051
C -1.0407 2.0925 0.7924
C 0.1301 0.4451 -2.3414
H 1.7684 -2.5050 -2.1171
C 0.8005 -0.6794 -2.7422
H -0.7467 1.3457 2.7980
H -0.2161 1.1703 -3.0660
H -0.1193 -3.7708 0.2896
C -0.5748 1.1544 1.7463
H -2.0584 3.9454 0.4096
H 0.9925 -0.8546 -3.7914
C 1.0209 -1.4340 -0.4416
H -1.1416 2.5487 -1.2856
C 0.0894 0.0188 1.3641
H 1.9564 -2.0421 1.3954
H -1.1421 3.9168 1.9176
C 1.2432 -1.6179 -1.7857

Frequencies (harmonic, cm-1): 80, 91, 103, 134, 179, 219, 258, 279, 321, 359, 435, 447, 455, 500, 504, 569, 615, 660, 700, 727, 764, 810, 831, 845, 888, 896, 913, 926, 952, 983, 988, 1025, 1045, 1066, 1085, 1103, 1154, 1180, 1191, 1196, 1237, 1275, 1291, 1367, 1378, 1396, 1403, 1414, 1419, 1464, 1492, 1494, 1507, 1511, 1552, 1628, 1647, 1670, 1680, 3038, 3056, 3100, 3101, 3129, 3163, 3168, 3170, 3177, 3192, 3199, 3493, 3573
Zero-point energy: 579.4 kJ/mol
Entropy at 298.15 K (vibrations below 60 cm^-1 counted as 60): 436.5 J/(mol K)
Rotational constants (GHz): 1.347, 0.627, 0.445

## CSCC(=O)C(=O)CC#N, C6H7NO2S

17
CSCC(=O)C(=O)CC#N
H 2.9071 -0.0344 0.3868
C 1.5995 -1.6348 0.1406
C 2.1078 -0.5253 0.9428
H -0.8021 -0.8565 -1.6289
C 1.0157 0.4990 1.2257
H -1.5037 2.0450 -0.6355
C 0.2891 1.0538 -0.0049
H 2.4925 -0.8865 1.8926
O 0.8770 1.0742 -1.0633
H -2.3427 -1.6873 -1.3824
C -1.1343 1.4524 0.1969
O 0.7955 0.9257 2.3297
H -2.3366 -0.0388 -2.0440
H -1.2714 1.9644 1.1463
C -1.8456 -0.7209 -1.3542
S -2.0110 -0.1287 0.3390
N 1.1632 -2.5013 -0.4872

Frequencies (harmonic, cm-1): 48, 57, 82, 112, 125, 127, 159, 234, 278, 347, 348, 378, 504, 524, 555, 682, 695, 735, 785, 896, 931, 964, 990, 1007, 1065, 1160, 1213, 1232, 1301, 1326, 1370, 1446, 1448, 1473, 1483, 1756, 1782, 2303, 3050, 3075, 3088, 3146, 3146, 3154, 3164
Zero-point energy: 321.5 kJ/mol
Entropy at 298.15 K (vibrations below 60 cm^-1 counted as 60): 444.5 J/(mol K)
Rotational constants (GHz): 1.416, 1.026, 0.801

## N#C[C@@H]1O[C@@H]1CCO, C5H7NO2

15
N#C[C@@H]1O[C@@H]1CCO
H 0.6935 1.8364 0.4299
H 1.3803 0.2953 2.2527
C 0.0797 -1.3002 1.6610
C 0.0437 0.9895 0.6241
C -0.7816 0.5029 -0.5277
O -0.5884 1.0321 1.9058
C 0.4679 0.0953 1.7085
O 1.0124 -0.9593 -1.3194
C 0.0905 0.0495 -1.6898
N -0.2192 -2.4143 1.5770
H 0.6977 0.8788 -2.0511
H 0.5254 -1.7240 -1.0016
H -0.5447 -0.2782 -2.5159
H -1.4356 1.3102 -0.8628
H -1.4217 -0.3139 -0.1908

Frequencies (harmonic, cm-1): 77, 108, 160, 194, 258, 327, 376, 401, 520, 574, 595, 807, 837, 879, 927, 970, 1033, 1064, 1100, 1114, 1158, 1218, 1266, 1291, 1347, 1385, 1397, 1426, 1475, 1496, 1522, 2295, 3034, 3051, 3089, 3104, 3138, 3181, 3820
Zero-point energy: 311.1 kJ/mol
Entropy at 298.15 K (vibrations below 60 cm^-1 counted as 60): 369.1 J/(mol K)
Rotational constants (GHz): 2.694, 1.913, 1.304